Bond strengths, computed (gas phase, 298.15 K, from a machine-learned potential, ±0.02 eV)

Fc1cocc1-c1ccccc1:

bond: radicals formed; bond dissociation enthalpy (eV)
- C-H: Fc1cocc1-c1[c]cccc1 + [H] (hydrogen atom); 4.878
- C-H: Fc1cocc1-c1c[c]ccc1 + [H] (hydrogen atom); 4.887
- C-H: Fc1cocc1-c1cc[c]cc1 + [H] (hydrogen atom); 4.901
- C-H: Fc1co[c]c1-c1ccccc1 + [H] (hydrogen atom); 5.186
- C-H: Fc1[c]occ1-c1ccccc1 + [H] (hydrogen atom); 5.280
- C-C: Fc1[c]coc1 + [c]1ccccc1 (phenyl radical); 5.469
- C-F: [F] (fluorine atom) + [c]1cocc1-c1ccccc1; 5.488

CC(=O)NC(O)C(=O)OCCO:

- C-H: CC(=O)N[C](O)C(=O)OCCO + [H] (hydrogen atom); 3.496
- C-O: CC(=O)N[CH]C(=O)OCCO + [OH] (hydroxyl radical); 3.622
- C-N: CC([NH])=O + O=C([CH]O)OCCO; 3.696
- C-C: CC(=O)N[CH]O + O=[C]OCCO; 3.771
- C-C: [CH2]OC(=O)C(O)NC(C)=O + [CH2]O; 3.881
- C-C: [CH3] (methyl radical) + O=[C]NC(O)C(=O)OCCO; 3.950
- C-H: CC(=O)NC(O)C(=O)OC[CH]O + [H] (hydrogen atom); 4.054
- C-O: CC(=O)NC(O)C([O])=O + [CH2]CO; 4.082
- C-O: [CH2]COC(=O)C(O)NC(C)=O + [OH] (hydroxyl radical); 4.218
- C-N: C[C]=O (acetyl radical) + [NH]C(O)C(=O)OCCO; 4.274
- C-H: [CH2]C(=O)NC(O)C(=O)OCCO + [H] (hydrogen atom); 4.277
- C-H: CC(=O)NC(O)C(=O)O[CH]CO + [H] (hydrogen atom); 4.366
- C-O: CC(=O)NC(O)[C]=O + [O]CCO; 4.488
- O-H: CC(=O)NC(O)C(=O)OCC[O] + [H] (hydrogen atom); 4.701
- N-H: CC(=O)[N]C(O)C(=O)OCCO + [H] (hydrogen atom); 4.756
- O-H: CC(=O)NC([O])C(=O)OCCO + [H] (hydrogen atom); 4.771

CSC1Cc2nsnc2CC1(O)C(N)(N)OCc1ncns1:

- C-S: C[S] + NC(N)(OCc1ncns1)C1(O)[CH]Cc2nsnc2C1; 3.062
- C-O: CSC1Cc2nsnc2CC1(O)C(N)(N)[O] + [CH2]c1ncns1; 3.211
- C-S: [CH3] (methyl radical) + NC(N)(OCc1ncns1)C1(O)Cc2nsnc2CC1[S]; 3.240
- C-C: CSC1Cc2nsnc2C[C]1O + N[C](N)OCc1ncns1; 3.560
- C-H: CSC1Cc2nsnc2CC1(O)C(N)(N)O[CH]c1ncns1 + [H] (hydrogen atom); 3.583
- C-N: CSC1Cc2nsnc2CC1(O)[C](N)OCc1ncns1 + [NH2] (amino radical); 3.808
- C-O: CSC1Cc2nsnc2CC1(O)[C](N)N + [O]Cc1ncns1; 3.841
- C-H: CSC1[CH]c2nsnc2CC1(O)C(N)(N)OCc1ncns1 + [H] (hydrogen atom); 3.842
- C-H: CSC1Cc2nsnc2[CH]C1(O)C(N)(N)OCc1ncns1 + [H] (hydrogen atom); 3.905
- C-H: CS[C]1Cc2nsnc2CC1(O)C(N)(N)OCc1ncns1 + [H] (hydrogen atom); 4.014
- C-H: [CH2]SC1Cc2nsnc2CC1(O)C(N)(N)OCc1ncns1 + [H] (hydrogen atom); 4.097
- C-O: CSC1Cc2nsnc2C[C]1C(N)(N)OCc1ncns1 + [OH] (hydroxyl radical); 4.158
- C-C: [CH2]OC(N)(N)C1(O)Cc2nsnc2CC1SC + [c]1ncns1; 4.508
- N-H: CSC1Cc2nsnc2CC1(O)C([NH])(N)OCc1ncns1 + [H] (hydrogen atom); 4.601
- O-H: CSC1Cc2nsnc2CC1([O])C(N)(N)OCc1ncns1 + [H] (hydrogen atom); 4.688
- C-H: CSC1Cc2nsnc2CC1(O)C(N)(N)OCc1n[c]ns1 + [H] (hydrogen atom); 4.921